## Computed enthalpies of isomers (gas phase, 298.15 K)

### C9H18N2O (±0.9 kJ/mol)

| isomer | enthalpy above the lowest of these (kJ/mol) |
| --- | --- |
| C/C=C\N1CCC[C@H](NO)CC1 | 16.8 |
| C/C=C/N1CCC[C@H](NO)CC1 | 0.0 |

### C11H11NO2S (±3 kJ/mol)

| isomer | enthalpy above the lowest of these (kJ/mol) |
| --- | --- |
| O=[N+]([O-])c1ccc(/C=C/[C@H]2C[C@@H]2S)cc1 | 380.2 |
| C=C/C=C(/C(=O)[S@](C)=O)c1ccncc1 | 210.3 |
| C=C[C@H](S/C=C/c1ccncc1)C(=O)O | 86.3 |
| CS(=O)(=O)c1cccc(/C=C/CC#N)c1 | 100.2 |
| C=C/C=C(\NC(C)=O)C(=O)c1cccs1 | 68.0 |
| Cc1ccc2ccc(S(C)(=O)=O)cc2n1 | 0.0 |
| OC(O)(Cc1ccncc1)c1cccs1 | 14.2 |
| Cc1ccc2cnc(S(C)(=O)=O)cc2c1 | 10.5 |

### C7H14O3S (±0.9 kJ/mol)

| isomer | enthalpy above the lowest of these (kJ/mol) |
| --- | --- |
| COC[C@H]1CC[C@H]1S(C)(=O)=O | 5.7 |
| COC[C@H]1CC[C@@H]1S(C)(=O)=O | 0.0 |

### C9H16O (±0.8 kJ/mol)

| isomer | enthalpy above the lowest of these (kJ/mol) |
| --- | --- |
| C1CC[C@H]2OCCC[C@@H]2C1 | 0.0 |
| C1CC[C@H]2OCCC[C@H]2C1 | 31.6 |

### C7H9F2NO2 (±0.9 kJ/mol)

| isomer | enthalpy above the lowest of these (kJ/mol) |
| --- | --- |
| O=[N+]([O-])[C@H]1C=CCC[C@H]1C(F)F | 0.5 |
| O=[N+]([O-])[C@H]1C=CCC[C@@H]1C(F)F | 0.0 |

### C6H10O4 (±0.8 kJ/mol)

| isomer | enthalpy above the lowest of these (kJ/mol) |
| --- | --- |
| O=C(OO)[C@H]1CCC[C@H]1O | 0.0 |
| O=C(OO)[C@H]1CCC[C@@H]1O | 2.9 |